Bond strengths, computed (isolated molecules, 298.15 K, ±2 kJ/mol):

Fc1cc2cccc(C(F)(F)F)c2[nH]1

| bond | radicals formed | bond dissociation enthalpy (kJ/mol) |
| --- | --- | --- |
| C-F | fluorine atom ([F]) + FC(F)(F)c1cccc2c[c][nH]c12 | 540.8 |
| C-C | Fc1cc2ccc[c]c2[nH]1 + F[C](F)F | 468.5 |
| C-F | F[C](F)c1cccc2cc(F)[nH]c12 + fluorine atom ([F]) | 497.0 |
| C-H | Fc1[c]c2cccc(C(F)(F)F)c2[nH]1 + hydrogen atom ([H]) | 511.0 |
| C-H | Fc1cc2[c]ccc(C(F)(F)F)c2[nH]1 + hydrogen atom ([H]) | 475.3 |
| C-H | Fc1cc2c[c]cc(C(F)(F)F)c2[nH]1 + hydrogen atom ([H]) | 475.7 |
| C-H | Fc1cc2cc[c]c(C(F)(F)F)c2[nH]1 + hydrogen atom ([H]) | 478.4 |
| N-H | FC1=Cc2cccc(C(F)(F)F)c2[N]1 + hydrogen atom ([H]) | 379.9 |

CC(=O)c1cccc(S(=O)(=O)NCC(=O)O)c1

| bond | radicals formed | bond dissociation enthalpy (kJ/mol) |
| --- | --- | --- |
| C-C | methyl radical ([CH3]) + O=[C]c1cccc(S(=O)(=O)NCC(=O)O)c1 | 360.7 |
| C-C | acetyl radical (C[C]=O) + O=C(O)CNS(=O)(=O)c1c[c]ccc1 | 411.0 |
| C-S | CC(=O)c1c[c]ccc1 + O=C(O)CN[S](=O)=O | 358.8 |
| N-S | CC(=O)c1cccc([S](=O)=O)c1 + [NH]CC(=O)O | 312.5 |
| C-N | CC(=O)c1cccc(S([NH])(=O)=O)c1 + [CH2]C(=O)O | 358.2 |
| C-C | [CH2]NS(=O)(=O)c1cccc(C(C)=O)c1 + O=[C]O | 367.6 |
| C-O | CC(=O)c1cccc(S(=O)(=O)NC[C]=O)c1 + hydroxyl radical ([OH]) | 462.2 |
| C-H | [CH2]C(=O)c1cccc(S(=O)(=O)NCC(=O)O)c1 + hydrogen atom ([H]) | 410.4 |
| C-H | CC(=O)c1[c]ccc(S(=O)(=O)NCC(=O)O)c1 + hydrogen atom ([H]) | 477.3 |
| C-H | CC(=O)c1c[c]cc(S(=O)(=O)NCC(=O)O)c1 + hydrogen atom ([H]) | 473.7 |
| C-H | CC(=O)c1cc[c]c(S(=O)(=O)NCC(=O)O)c1 + hydrogen atom ([H]) | 479.3 |
| N-H | CC(=O)c1cccc(S(=O)(=O)[N]CC(=O)O)c1 + hydrogen atom ([H]) | 439.3 |
| C-H | CC(=O)c1cccc(S(=O)(=O)N[CH]C(=O)O)c1 + hydrogen atom ([H]) | 360.0 |
| O-H | CC(=O)c1cccc(S(=O)(=O)NCC([O])=O)c1 + hydrogen atom ([H]) | 468.2 |
| C-H | CC(=O)c1[c]c(S(=O)(=O)NCC(=O)O)ccc1 + hydrogen atom ([H]) | 474.1 |

Brc1cnc[nH]1

| bond | radicals formed | bond dissociation enthalpy (kJ/mol) |
| --- | --- | --- |
| C-Br | bromine atom ([Br]) + [c]1cnc[nH]1 | 361.3 |
| C-H | Brc1[c]nc[nH]1 + hydrogen atom ([H]) | 496.9 |
| C-H | Brc1cn[c][nH]1 + hydrogen atom ([H]) | 488.2 |
| N-H | BrC1=CN=C[N]1 + hydrogen atom ([H]) | 384.2 |

CNc1nnccc1C(=O)OC

| bond | radicals formed | bond dissociation enthalpy (kJ/mol) |
| --- | --- | --- |
| C-N | methyl radical ([CH3]) + COC(=O)c1ccnnc1[NH] | 358.8 |
| C-N | C[NH] + COC(=O)c1[c]nncc1 | 450.2 |
| C-C | CNc1[c]ccnn1 + CO[C]=O | 449.3 |
| C-O | CNc1nnccc1[C]=O + methoxy radical (C[O]) | 423.0 |
| C-O | CNc1nnccc1C([O])=O + methyl radical ([CH3]) | 377.8 |
| C-H | [CH2]Nc1nnccc1C(=O)OC + hydrogen atom ([H]) | 385.4 |
| N-H | C[N]c1nnccc1C(=O)OC + hydrogen atom ([H]) | 425.0 |
| C-H | CNc1nn[c]cc1C(=O)OC + hydrogen atom ([H]) | 462.0 |
| C-H | CNc1nnc[c]c1C(=O)OC + hydrogen atom ([H]) | 468.6 |
| C-H | [CH2]OC(=O)c1ccnnc1NC + hydrogen atom ([H]) | 416.3 |